Electron affinities of radicals, calculated (isolated molecules, 298.15 K, machine-learned potential, ±0.6 kcal/mol):

radical: anion; electron affinity (kcal/mol)
- [O]c1cc(Cl)[nH]n1: [O-]c1cc(Cl)[nH]n1; 53.4
- CC(C)(C)c1cccc(C(=O)NCC[O])c1: CC(C)(C)c1cccc(C(=O)NCC[O-])c1; 61.4
- [CH2]S(=O)(=O)c1cc(S)cc([N+](=O)[O-])n1: [CH2-]S(=O)(=O)c1cc(S)cc([N+](=O)[O-])n1; 66.7
- OC1=N[N]C(Cl)=C1: Oc1cc(Cl)[n-]n1; 68.5
- CC(C)(C)c1cccc(C(=O)[N]CCO)c1: CC(C)(C)c1cccc(C(=O)[N-]CCO)c1; 75.0
- CS(=O)(=O)c1cc([S])cc([N+](=O)[O-])n1: CS(=O)(=O)c1cc([S-])cc([N+](=O)[O-])n1; 89.8